## Dissociation curves (computed, gas phase, molecules kept rigid in the shapes that they have in contact, zero with the same shapes far apart, machine-learned potential, ±0.1 kcal/mol)

### NC(=O)[C@@H](O)Cl and phenol, Oc1ccccc1, O···H

distance (Å),interaction energy (kcal/mol)
1.48,-4.2
1.68,-9.4
1.88,-10.6
2.08,-10.0
2.28,-8.7
2.58,-6.6
2.88,-4.8
3.38,-2.7
3.88,-1.6
4.88,-0.6
5.88,-0.3
7.88,-0.1

### ethylene, C=C and OC=O, C···H

distance (Å),interaction energy (kcal/mol)
1.97,-2.1
2.17,-4.0
2.37,-4.4
2.57,-4.1
2.77,-3.6
3.07,-2.8
3.37,-2.0
3.87,-1.2
4.37,-0.7
5.37,-0.3
6.37,-0.1
8.37,0.0

### OCC[C@@H]1C=N1 and ethane, CC, H···C

distance (Å),interaction energy (kcal/mol)
2.14,-1.0
2.34,-2.2
2.54,-2.5
2.74,-2.3
2.94,-2.0
3.24,-1.5
3.54,-1.1
4.04,-0.6
4.54,-0.4
5.54,-0.1
6.54,-0.1
8.54,0.0

### dimethyl sulfide, CSC and sulfur dioxide, O=S=O, S···S

distance (Å),interaction energy (kcal/mol)
2.55,-3.1
2.75,-6.8
2.95,-7.6
3.15,-7.1
3.35,-6.2
3.65,-4.7
3.95,-3.5
4.45,-2.1
4.95,-1.2
5.95,-0.5
6.95,-0.2
8.95,-0.1

### hydrogen fluoride, F and thiophene, c1ccsc1, H···C

distance (Å),interaction energy (kcal/mol)
1.87,-2.0
2.07,-4.1
2.27,-4.5
2.47,-4.3
2.67,-3.8
2.97,-2.9
3.27,-2.2
3.77,-1.4
4.27,-0.9
5.27,-0.4
6.27,-0.2
8.27,-0.1

### FCCC1CC1 and hydrogen sulfide, S, C···S

distance (Å),interaction energy (kcal/mol)
3.18,-2.4
3.38,-3.3
3.58,-3.5
3.78,-3.4
3.98,-3.1
4.28,-2.5
4.58,-2.0
5.08,-1.3
5.58,-0.8
6.58,-0.4
7.58,-0.2
9.58,0.0